Computed conformers of OC[C@@H]1C[C@H]1c1ccc(Cl)cc1 (isolated molecules, atoms numbered as in the SMILES, hydrogens last, from a machine-learned potential, ±0.1 kcal/mol):

conformer: shape | energy above the lowest (kcal/mol)
1: H13-O1-C2-C3 -50°; O1-C2-C3-C4 154°; C4-C5-C6-C7 -142° | 0.00
2: H13-O1-C2-C3 53°; O1-C2-C3-C4 -84°; C4-C5-C6-C7 -145° | 0.10
3: H13-O1-C2-C3 173°; O1-C2-C3-C4 151°; C4-C5-C6-C7 -146° | 0.88
4: H13-O1-C2-C3 -174°; O1-C2-C3-C4 -82°; C4-C5-C6-C7 34° | 0.92
5: H13-O1-C2-C3 51°; O1-C2-C3-C4 -84°; C4-C5-C6-C7 -55° | 0.98